Computed conformers (isolated molecules, atoms numbered as in the SMILES, hydrogens last, ±0.004 eV)

**CN(CC(=O)O)c1cccc(S(N)(=O)=O)c1**

| conformer | shape | energy above the lowest (eV) |
| --- | --- | --- |
| 1 | C1-N2-C3-C4 88°; N2-C3-C4-O5 149°; C3-C4-O6-H22 -180°; C1-N2-C7-C8 -166°; C10-C11-S12-N13 -88° | 0.000 |
| 2 | C1-N2-C3-C4 -89°; N2-C3-C4-O5 -150°; C3-C4-O6-H22 179°; C1-N2-C7-C8 167°; C10-C11-S12-N13 -83° | 0.003 |
| 3 | C1-N2-C3-C4 -88°; N2-C3-C4-O5 -152°; C3-C4-O6-H22 180°; C1-N2-C7-C8 -13°; C10-C11-S12-N13 93° | 0.006 |
| 4 | C1-N2-C3-C4 -126°; N2-C3-C4-O5 -169°; C3-C4-O6-H22 -4°; C1-N2-C7-C8 -172°; C10-C11-S12-N13 -87° | 0.042 |

**N#C[C@H](CB(O)O)c1ccccc1**

| conformer | shape | energy above the lowest (eV) |
| --- | --- | --- |
| 1 | C2-C3-C4-B5 -62°; C3-C4-B5-O6 -132°; C4-B5-O6-H17 -178°; C4-B5-O7-H18 0°; C2-C3-C8-C9 29° | 0.000 |
| 2 | C2-C3-C4-B5 58°; C3-C4-B5-O6 136°; C4-B5-O6-H17 178°; C4-B5-O7-H18 0°; C2-C3-C8-C9 -154° | 0.009 |
| 3 | C2-C3-C4-B5 169°; C3-C4-B5-O6 -36°; C4-B5-O6-H17 -178°; C4-B5-O7-H18 -4°; C2-C3-C8-C9 -138° | 0.036 |